Electron affinities of radicals, computed (gas phase, 298.15 K, machine-learned potential, ±2 kJ/mol)

radical: anion; electron affinity (kJ/mol)
CCN(C)C(=O)CC[NH]: CCN(C)C(=O)CC[NH-]; 108
CCN(C)C(=O)[CH]CN: CCN(C)C(=O)[CH-]CN; 165
CC1CCC(C(CO)B(O)O)C2=C1[N]N=C2Cl: CC1CCC(C(CO)B(O)O)c2c(Cl)n[n-]c21; 315
CC1CCC(C(CO)B([O])O)c2c(Cl)n[nH]c21: CC1CCC(C(CO)B([O-])O)c2c(Cl)n[nH]c21; 350